# Bond strengths, calculated (gas phase, 298.15 K, ±2 kJ/mol)

## C=CCOC(=O)c1cccc(C2CC2)c1

bond: radicals formed, bond dissociation enthalpy (kJ/mol)
C-C: [CH]=C + [CH2]OC(=O)c1cccc(C2CC2)c1, 414.7
C-O: [CH2]C=C + [O]C(=O)c1cccc(C2CC2)c1, 308.2
C-O: C=CC[O] + O=[C]c1cccc(C2CC2)c1, 419.9
C-C: C=CCO[C]=O + [c]1cccc(C2CC2)c1, 450.9
C-C: C=CCOC(=O)c1c[c]ccc1 + [CH]1CC1, 473.6
C-H: [CH]=CCOC(=O)c1cccc(C2CC2)c1 + [H], 465.4
C-H: C=[C]COC(=O)c1cccc(C2CC2)c1 + [H], 461.0
C-H: C=C[CH]OC(=O)c1cccc(C2CC2)c1 + [H], 347.9
C-H: C=CCOC(=O)c1[c]ccc(C2CC2)c1 + [H], 477.5
C-H: C=CCOC(=O)c1c[c]cc(C2CC2)c1 + [H], 471.7
C-H: C=CCOC(=O)c1cc[c]c(C2CC2)c1 + [H], 469.9
C-H: C=CCOC(=O)c1cccc([C]2CC2)c1 + [H], 410.8
C-H: C=CCOC(=O)c1cccc(C2[CH]C2)c1 + [H], 453.0
C-H: C=CCOC(=O)c1[c]c(C2CC2)ccc1 + [H], 477.6

## FC=C=CCCl

C-F: [F] + [CH]=C=CCCl, 406.4
C-C: [CH]=C=CF + [CH2]Cl, 319.1
C-Cl: [CH2]C=C=CF + [Cl], 291.1
C-H: F[C]=C=CCCl + [H], 430.3
C-H: FC=C=[C]CCl + [H], 371.9
C-H: FC=C=C[CH]Cl + [H], 356.8

## CP(C)COC(=O)OCCCl

C-P: [CH3] + C[P]COC(=O)OCCCl, 318.4
C-P: C[P]C + [CH2]OC(=O)OCCCl, 300.2
C-O: [CH2]P(C)C + [O]C(=O)OCCCl, 350.1
C-O: CP(C)C[O] + O=[C]OCCCl, 397.9
C-O: CP(C)CO[C]=O + [O]CCCl, 423.6
C-O: CP(C)COC([O])=O + [CH2]CCl, 368.6
C-C: [CH2]OC(=O)OCP(C)C + [CH2]Cl, 367.3
C-Cl: [CH2]COC(=O)OCP(C)C + [Cl], 353.2
C-H: [CH2]P(C)COC(=O)OCCCl + [H], 409.1
C-H: CP(C)[CH]OC(=O)OCCCl + [H], 401.3
C-H: CP(C)COC(=O)O[CH]CCl + [H], 404.6
C-H: CP(C)COC(=O)OC[CH]Cl + [H], 407.9

## N#Cc1ncncn1

C-C: [C]#N + [c]1ncncn1, 510.6
C-H: N#Cc1n[c]ncn1 + [H], 457.8